Calculated tautomeric equilibria (isolated molecules, 298.15 K, ±0.018 eV):

tautomer A: tautomer B, ΔH (A to B) (eV), ΔG (A to B) (eV)
N#CC1CC(=O)OC1=O: N#CC1C=C(O)OC1=O, 0.862, 0.857
N#CC1CC(=O)OC1=O: N#CC1=C(O)OC(=O)C1, 0.503, 0.511
N#Cc1c[nH]cn1: N#Cc1cnc[nH]1, 0.031, 0.029